Calculated effects of one substituent (isolated molecules, 298.15 K, ±2 kJ/mol):

Bond dissociation enthalpy:

substituent: molecule; product; bond dissociation enthalpy (kJ/mol)
- amino: CC(=O)NCCCCCN; CC(=O)N[CH]CCCCN + [H]; 380.2
- H: CCCCCNC(C)=O; CCCC[CH]NC(C)=O + [H]; 390.5
- acetyl: CC(=O)CCCCCNC(C)=O; CC(=O)CCCC[CH]NC(C)=O + [H]; 390.8
- isopropyl: CC(=O)NCCCCCC(C)C; CC(=O)N[CH]CCCCC(C)C + [H]; 391.3
- methoxy: COCCCCCNC(C)=O; COCCCC[CH]NC(C)=O + [H]; 393.0
- phenyl: CC(=O)NCCCCCc1ccccc1; CC(=O)N[CH]CCCCc1ccccc1 + [H]; 393.9
- dimethylamino: CC(=O)NCCCCCN(C)C; CC(=O)N[CH]CCCCN(C)C + [H]; 394.5
- methyl: CCCCCCNC(C)=O; CCCCC[CH]NC(C)=O + [H]; 394.7
- methylsulfonyl: CC(=O)NCCCCCS(C)(=O)=O; CC(=O)N[CH]CCCCS(C)(=O)=O + [H]; 399.1
- bromo: CC(=O)NCCCCCBr; CC(=O)N[CH]CCCCBr + [H]; 399.6
- hydroxy: CC(=O)NCCCCCO; CC(=O)N[CH]CCCCO + [H]; 402.1
- carboxy: CC(=O)NCCCCCC(=O)O; CC(=O)N[CH]CCCCC(=O)O + [H]; 402.6

- vinyl: C=CC(N)C(=O)OCSC; C=CC(N)C(=O)O[CH]SC + [H]; 393.8
- methoxy: COC(N)C(=O)OCSC; COC(N)C(=O)O[CH]SC + [H]; 394.1
- mercapto: CSCOC(=O)C(N)S; CS[CH]OC(=O)C(N)S + [H]; 395.6
- bromo: CSCOC(=O)C(N)Br; CS[CH]OC(=O)C(N)Br + [H]; 395.8
- acetyl: CSCOC(=O)C(N)C(C)=O; CS[CH]OC(=O)C(N)C(C)=O + [H]; 396.2
- chloro: CSCOC(=O)C(N)Cl; CS[CH]OC(=O)C(N)Cl + [H]; 397.0
- cyclopropyl: CSCOC(=O)C(N)C1CC1; CS[CH]OC(=O)C(N)C1CC1 + [H]; 397.6
- amino: CSCOC(=O)C(N)N; CS[CH]OC(=O)C(N)N + [H]; 398.0
- fluoro: CSCOC(=O)C(N)F; CS[CH]OC(=O)C(N)F + [H]; 399.1
- phenyl: CSCOC(=O)C(N)c1ccccc1; CS[CH]OC(=O)C(N)c1ccccc1 + [H]; 399.2
- acetoxy: CSCOC(=O)C(N)OC(C)=O; CS[CH]OC(=O)C(N)OC(C)=O + [H]; 400.8
- hydroxymethyl: CSCOC(=O)C(N)CO; CS[CH]OC(=O)C(N)CO + [H]; 404.8

Deprotonation enthalpy:

substituent: molecule; product; deprotonation enthalpy (kJ/mol)
- cyano: N#CCC(=O)CC(=O)N=[N+]=[N-]; N#CCC(=O)[CH-]C(=O)N=[N+]=[N-]; 1337.9
- carbamoyl: [N-]=[N+]=NC(=O)CC(=O)CC(N)=O; [N-]=[N+]=NC(=O)[CH-]C(=O)CC(N)=O; 1344.2
- acetamido: CC(=O)NCC(=O)CC(=O)N=[N+]=[N-]; CC(=O)NCC(=O)[CH-]C(=O)N=[N+]=[N-]; 1347.2
- formyl: [N-]=[N+]=NC(=O)CC(=O)CC=O; [N-]=[N+]=NC(=O)[CH-]C(=O)CC=O; 1354.2
- tert-butyl: CC(C)(C)CC(=O)CC(=O)N=[N+]=[N-]; CC(C)(C)CC(=O)[CH-]C(=O)N=[N+]=[N-]; 1376.6
- isopropyl: CC(C)CC(=O)CC(=O)N=[N+]=[N-]; CC(C)CC(=O)[CH-]C(=O)N=[N+]=[N-]; 1378.6
- methoxy: COCC(=O)CC(=O)N=[N+]=[N-]; COCC(=O)[CH-]C(=O)N=[N+]=[N-]; 1379.9
- H: CC(=O)CC(=O)N=[N+]=[N-]; CC(=O)[CH-]C(=O)N=[N+]=[N-]; 1383.0